Reaction energies, calculated (gas phase, 298.15 K, ±3 kJ/mol)

reaction: ΔH (kJ/mol) | Gibbs energy of reaction (kJ/mol) | log10 K
O=CN1CCOC(F)C1 + ClCl -> O=CN1CCOC(F)(Cl)C1 + Cl: -127.1 | -123.7 | 21.7